Proton affinities of CC(C)(C)CC#CCS(C)(=O)=O, computed (isolated molecules, 298.15 K, from a machine-learned potential, ±0.5 kcal/mol)

ion formed,atom,proton affinity (kcal/mol)
CC(C)(C)CC#CCS(C)(=O)=[OH+],O,196.2